Acidities, calculated (isolated molecules, 298.15 K, ±2 kJ/mol)

O=[N+]([O-])c1ccc(S)o1:

ion formed: atom, deprotonation enthalpy (kJ/mol)
O=[N+]([O-])c1ccc([S-])o1: S, 1321.4

2-dihydroxyborylfuran (OB(O)c1ccco1):

[O-]B(O)c1ccco1: O, 1483.9

Oc1ccc(C2CO2)o1:

[O-]c1ccc(C2CO2)o1: O, 1399.5

Sc1ccc(C2CO2)o1:

[S-]c1ccc(C2CO2)o1: S, 1394.6

2-mercaptofuran (Sc1ccco1):

[S-]c1ccco1: S, 1409.3